# Computed proton affinities (isolated molecules, 298.15 K, machine-learned potential, ±2 kJ/mol)

## COC(=O)CPCO

ion formed: atom, proton affinity (kJ/mol)
COC(=O)C[PH2+]CO: P, 891
COC(=[OH+])CPCO: O, 888
C[OH+]C(=O)CPCO: O, 811

## NC(=O)C1CC(=O)N(C(F)(F)F)C1

NC(=O)C1CC(=[OH+])N(C(F)(F)F)C1: O, 855
NC(=[OH+])C1CC(=O)N(C(F)(F)F)C1: O, 848

## CS(=O)C1CCCC1=O

CS(=[OH+])C1CCCC1=O: O, 900